Computed tautomers (isolated molecules, 298.15 K, ±0.02 eV)

tautomer A,tautomer B,ΔH (A to B) (eV),ΔG (A to B) (eV)
C#CC=CC(C=O)P(C)C,C#CC=CC(=CO)P(C)C,0.227,0.218